## Geometry, calculated (gas phase, Å, at the energy minimum)

52
C18H28N4O2
H -3.36 3.31 2.13
H 3.57 -2.77 -2.20
H -5.49 0.86 -0.96
O 0.21 -0.97 -2.07
C 2.74 -2.42 0.39
N -4.85 1.72 0.76
H 4.86 -2.66 -0.09
C -0.26 -3.02 -1.02
N 0.60 2.00 1.67
C -2.88 0.57 1.61
N -5.39 0.62 0.02
C 2.49 -2.79 -2.08
C 2.66 -0.52 -0.99
H 4.57 -1.56 1.23
C -1.38 2.96 1.37
H -5.17 2.60 0.37
H -0.05 -3.67 -0.17
H 2.24 -1.99 1.25
H -6.30 0.41 0.39
C -0.90 -0.33 0.31
C -1.36 0.40 1.55
H -0.53 5.04 1.30
H -3.18 0.80 2.64
C -0.74 1.76 1.55
H 0.62 0.93 -1.40
H -1.01 -0.18 2.41
C 4.14 -0.70 -0.75
C -3.40 1.70 0.72
C 0.53 -1.74 -0.90
H -0.01 -3.54 -1.94
H -1.45 -0.14 -0.62
C 2.06 -1.92 -0.89
C 4.19 -1.88 0.26
H 2.05 -2.44 -3.01
C -0.38 3.98 1.40
H 1.82 3.76 1.66
H -3.38 -0.36 1.33
C -2.86 3.05 1.19
O 2.30 0.10 -2.21
H -3.12 3.82 0.46
H 2.71 -3.50 0.48
C 0.91 0.25 -2.21
H 0.62 0.65 -3.17
H 2.20 -3.82 -1.92
H 1.30 1.29 1.78
N 0.12 -1.08 0.35
H 4.64 -0.95 -1.69
H -3.04 1.53 -0.31
H 2.24 0.07 -0.16
H -1.32 -2.79 -1.03
H 4.61 0.20 -0.37
C 0.83 3.35 1.58

Structure: C[C@]1(/N=C/[C@@H]2C[C@@H](NN)Cc3cc[nH]c32)OCO[C@@H]2CCC[C@]21C

43
C18H21N3O
H 0.34 1.47 0.90
C 0.53 0.86 -1.12
H -0.38 3.68 0.44
N -5.70 0.28 3.10
C -5.22 -0.34 2.03
C 1.87 -3.00 0.32
C 3.99 -2.46 -0.69
H -2.30 1.00 -0.52
O -2.13 1.51 1.47
C -0.32 0.61 -2.37
H 4.09 -5.52 0.77
H 0.50 3.54 -2.36
C 2.68 -2.11 -0.40
H 2.34 1.89 -0.60
C -0.38 3.01 -0.43
C 1.60 1.93 -1.40
C -3.31 1.03 1.92
C -1.59 0.88 0.30
H 5.52 -3.96 -0.50
H -1.32 3.19 -0.96
H -3.71 -0.57 0.51
H -3.32 2.47 3.52
H 1.75 -4.90 1.29
H -5.84 -1.15 1.66
C -3.85 1.65 3.06
H 0.85 -2.71 0.54
H -0.82 1.52 -2.70
H 1.47 4.07 -1.00
H 2.89 -0.18 -1.38
N -4.99 1.29 3.62
H 4.62 -1.78 -1.24
C -0.28 1.55 0.00
C 3.70 -4.57 0.44
H 0.32 0.26 -3.18
H -1.44 -0.19 0.49
C 4.50 -3.69 -0.27
C 2.17 -0.81 -0.85
C -4.03 -0.01 1.38
N 0.97 -0.44 -0.64
C 2.38 -4.22 0.74
H -1.08 -0.15 -2.18
H 2.11 1.77 -2.35
C 0.83 3.26 -1.36

Structure: C[C@@]1(/N=C/c2ccccc2)CCC[C@H]1COc1ccnnc1

43
C18H21N3O
H -1.56 -3.06 -1.52
N 1.52 -0.77 0.35
C -0.93 1.22 2.35
N -1.37 3.58 2.27
O -1.04 0.08 1.66
N -0.83 3.74 3.49
C 0.48 -1.67 -0.13
C -1.75 -2.50 0.57
C 0.70 2.25 -3.84
C 0.43 2.84 -2.61
H -1.99 -3.55 0.75
H 0.05 2.87 5.10
C 1.88 0.32 -0.21
H -0.24 -1.14 -2.14
H -1.01 -1.45 3.05
H 0.59 -0.84 2.54
C -1.42 2.38 1.73
H -2.50 -1.90 1.08
H 2.25 -0.57 -2.76
C 1.21 -2.89 -0.71
C 1.45 0.96 -1.48
C 0.82 2.20 -1.43
C -0.42 -1.09 2.20
H 1.71 -2.62 -1.64
C -1.74 -2.17 -0.93
H 0.51 -3.70 -0.91
H 1.96 -3.24 -0.01
C -0.60 -1.18 -1.11
H 0.01 0.55 4.18
C -0.37 2.67 4.12
H 2.64 0.88 0.33
H -0.07 3.79 -2.56
H -1.87 2.31 0.75
C -0.35 -2.14 1.11
H 0.40 2.74 -4.75
H -0.92 -0.17 -0.83
C -0.38 1.37 3.61
C 1.73 0.38 -2.72
H 1.58 0.57 -4.85
H -2.70 -1.76 -1.26
H 0.14 -3.00 1.56
H 0.63 2.67 -0.48
C 1.36 1.02 -3.89

Structure: C[C@@]1(/N=C\c2ccccc2)CCC[C@@H]1COc1ccnnc1

43
C18H21N3O
H -2.63 4.92 -0.33
C -1.23 3.46 0.37
H 1.73 -1.79 1.01
C 0.16 -1.41 -0.43
C 0.47 1.79 1.12
N 0.72 0.59 0.79
N -0.81 -2.43 3.82
C -0.70 5.16 -1.24
C 0.60 4.69 -1.31
C 1.21 -2.30 0.19
H 2.01 3.23 -0.60
H -1.94 2.98 1.04
C -0.16 -2.39 2.65
C -0.56 -4.70 2.28
C -0.53 0.61 -1.47
H -1.41 0.78 -0.85
H -1.00 6.01 -1.84
C 0.07 2.95 0.28
H -1.09 -2.58 -1.77
C 1.96 0.17 -1.26
H -1.86 -0.56 -2.74
H 1.32 5.18 -1.96
C 0.99 3.59 -0.55
H 0.57 2.01 2.18
H 1.95 -2.60 -0.55
H 2.75 -0.20 -0.61
H -0.48 -5.60 1.70
H -1.68 -5.55 3.91
C -0.81 -0.51 -2.48
C 0.59 0.06 -0.57
O 0.66 -3.54 0.66
H 2.17 1.21 -1.50
H -0.27 -0.33 -3.41
H -0.70 -1.39 0.25
H 1.97 -0.39 -2.19
H 0.51 -2.26 -2.38
C -0.32 -1.82 -1.82
C -1.22 -4.66 3.50
C -1.62 4.55 -0.40
N -1.35 -3.56 4.25
H -0.28 1.55 -1.95
C 0.00 -3.51 1.83
H 0.23 -1.42 2.39

Structure: C[C@@]1(/N=C\c2ccccc2)CCC[C@H]1COc1ccnnc1

35
C12H18N4O
H 2.36 -3.65 -0.53
H -1.10 3.89 2.26
H 0.68 -0.49 -2.50
N 3.72 -3.60 -2.14
H -1.94 0.62 -1.98
H 4.44 -2.86 -3.89
C -1.21 0.61 -1.18
N 0.23 -1.55 -0.77
N 2.79 -1.87 -3.24
H -2.70 1.09 0.36
C -1.02 2.82 2.06
C 0.31 2.33 2.61
N 3.74 -2.79 -3.18
H 1.52 0.58 2.92
C -0.90 -0.01 0.88
C -0.94 -0.75 -0.48
C -2.15 -1.67 -0.55
H -0.29 1.09 -1.52
H 1.12 2.81 2.05
H -2.29 -2.03 -1.57
H 0.42 2.63 3.65
C 2.66 -3.18 -1.45
H -2.01 -2.53 0.11
H -1.86 3.30 0.12
C 0.91 -1.30 -1.81
H -0.20 0.32 3.21
C 0.52 0.82 2.56
C -1.16 2.58 0.55
H -1.85 2.34 2.59
C -1.62 1.18 0.20
H -1.42 -0.51 1.70
H -0.19 2.77 0.08
O 0.42 0.27 1.26
C 2.08 -2.10 -2.13
H -3.06 -1.14 -0.25

Structure: C[C@@]1(/N=C/c2cn[nH]n2)C[C@@H]2CCCCO[C@@H]21

35
C12H18N4O
C -1.91 0.68 -2.25
H -2.93 0.43 -1.95
H 0.43 2.25 -0.51
N 0.85 -1.43 0.37
C -1.16 0.05 0.13
N 4.71 -0.64 2.39
H -2.33 -2.28 1.24
C -1.04 -1.61 -1.17
H 0.10 0.17 -1.62
H -0.24 3.06 0.91
C 3.83 -1.40 0.67
H -2.57 2.44 -0.15
H -0.38 -2.24 -1.76
H -2.47 2.72 -2.68
C 2.84 -0.94 1.55
H -2.24 0.01 0.32
H -0.74 2.46 -2.60
H 5.42 -0.36 3.05
O -0.58 1.09 0.87
C -0.94 -0.08 -1.38
H -1.80 0.39 -3.30
C -1.69 2.19 -2.12
C -0.45 2.31 0.14
C 1.38 -0.94 1.42
N 3.43 -0.46 2.65
H 3.73 -1.85 -0.30
C -1.24 -2.28 1.36
H 0.83 -0.51 2.25
H -1.66 3.81 -0.74
C -0.61 -1.40 0.30
N 5.02 -1.19 1.23
H -1.00 -1.93 2.36
C -1.66 2.72 -0.69
H -2.07 -1.96 -1.25
H -0.88 -3.30 1.25

Structure: C[C@@]1(/N=C/c2cn[nH]n2)C[C@H]2CCCCO[C@@H]21